## Calculated proton affinity by substituent (isolated molecules, 298.15 K, ±0.5 kcal/mol)

substituent: molecule; product; proton affinity (kcal/mol)
acetamido: CCc1ccncc1NC(C)=O; CCc1cc[nH+]cc1NC(C)=O; 232.9
H: CCc1ccncc1; CCc1cc[nH+]cc1; 227.3
isopropyl: CCc1ccncc1C(C)C; CCc1cc[nH+]cc1C(C)C; 231.9
mercapto: CCc1ccncc1S; CCc1cc[nH+]cc1S; 226.1
hydroxy: CCc1ccncc1O; CCc1cc[nH+]cc1O; 227.2
acetoxy: CCc1ccncc1OC(C)=O; CCc1cc[nH+]cc1OC(C)=O; 227.4
acetyl: CCc1ccncc1C(C)=O; CCc1cc[nH+]cc1C(C)=O; 222.9
benzyl: CCc1ccncc1Cc1ccccc1; CCc1cc[nH+]cc1Cc1ccccc1; 232.0
nitro: CCc1ccncc1[N+](=O)[O-]; CCc1cc[nH+]cc1[N+](=O)[O-]; 213.9
phenyl: CCc1ccncc1-c1ccccc1; CCc1cc[nH+]cc1-c1ccccc1; 230.5
trifluoromethyl: CCc1ccncc1C(F)(F)F; CCc1cc[nH+]cc1C(F)(F)F; 219.0
tert-butyl: CCc1ccncc1C(C)(C)C; CCc1cc[nH+]cc1C(C)(C)C; 232.6
cyano: CCc1ccncc1C#N; CCc1cc[nH+]cc1C#N; 214.8
methylsulfonyl: CCc1ccncc1S(C)(=O)=O; CCc1cc[nH+]cc1S(C)(=O)=O; 219.9
bromo: CCc1ccncc1Br; CCc1cc[nH+]cc1Br; 222.5
carbamoyl: CCc1ccncc1C(N)=O; CCc1cc[nH+]cc1C(N)=O; 223.6
vinyl: C=Cc1cnccc1CC; C=Cc1c[nH+]ccc1CC; 229.3
amino: CCc1ccncc1N; CCc1cc[nH+]cc1N; 232.7
ethyl: CCc1ccncc1CC; CCc1cc[nH+]cc1CC; 231.2
dimethylamino: CCc1ccncc1N(C)C; CCc1cc[nH+]cc1N(C)C; 232.9